**Conformers (calculated, isolated molecules, atoms numbered as in the SMILES, hydrogens last, from a machine-learned potential, ±0.004 eV)**

CN(C)c1csc(C=O)n1:

conformer: shape, relative energy (eV)
1: C1-N2-C4-C5 -148°; S6-C7-C8-O9 0°, 0.000
2: C1-N2-C4-C5 -152°; S6-C7-C8-O9 179°, 0.144

18
CN(C)c1csc(C=O)n1 conformer 1, 0.000 eV
C -1.54 1.45 -0.13
N -0.11 1.28 -0.00
C 0.51 2.15 0.97
C 0.35 -0.03 -0.01
C 1.46 -0.51 0.67
S 1.71 -2.15 0.30
C 0.32 -2.11 -0.69
C -0.16 -3.30 -1.42
O 0.39 -4.38 -1.36
N -0.29 -0.96 -0.77
H -1.75 2.50 -0.34
H -2.08 1.16 0.78
H -1.91 0.85 -0.96
H 0.31 1.83 2.00
H 1.59 2.18 0.82
H 0.13 3.15 0.83
H 2.12 0.02 1.33
H -1.07 -3.13 -2.01

18
CN(C)c1csc(C=O)n1 conformer 2, 0.144 eV
C -0.51 0.14 -2.07
N -1.01 0.32 -0.72
C -2.36 -0.14 -0.51
C -0.12 0.09 0.31
C -0.45 -0.34 1.59
S 0.95 -0.40 2.55
C 1.88 0.11 1.20
C 3.34 0.27 1.35
O 4.08 0.61 0.46
N 1.20 0.33 0.11
H -1.21 0.60 -2.76
H 0.46 0.63 -2.17
H -0.39 -0.92 -2.33
H -2.97 0.18 -1.34
H -2.77 0.31 0.40
H -2.42 -1.23 -0.42
H -1.41 -0.60 1.98
H 3.72 0.04 2.37

Cc1ccc(COCCc2ccccc2)cc1:

1: C4-C5-C6-O7 -146°; C5-C6-O7-C8 70°; C6-O7-C8-C9 -164°; O7-C8-C9-C10 65°; C8-C9-C10-C11 -94°, 0.000
2: C4-C5-C6-O7 -43°; C5-C6-O7-C8 -68°; C6-O7-C8-C9 161°; O7-C8-C9-C10 -65°; C8-C9-C10-C11 -79°, 0.002
3: C4-C5-C6-O7 -132°; C5-C6-O7-C8 69°; C6-O7-C8-C9 -177°; O7-C8-C9-C10 -180°; C8-C9-C10-C11 -84°, 0.053
4: C4-C5-C6-O7 55°; C5-C6-O7-C8 66°; C6-O7-C8-C9 176°; O7-C8-C9-C10 178°; C8-C9-C10-C11 -89°, 0.054
5: C4-C5-C6-O7 -49°; C5-C6-O7-C8 -67°; C6-O7-C8-C9 -175°; O7-C8-C9-C10 69°; C8-C9-C10-C11 -77°, 0.068

CC(=O)N[C@]1(CCO)CN1/C=C/C=C/CNc1cnoc1:

1: C1-C2-N4-C5 -168°; C2-N4-C5-C6 -90°; N4-C5-C6-C7 54°; C5-C6-C7-O8 62°; C6-C7-O8-H30 -80°; hydrogen bond O8-H···O3 1.85 Å, 0.000
2: C1-C2-N4-C5 177°; C2-N4-C5-C6 93°; N4-C5-C6-C7 -81°; C5-C6-C7-O8 68°; C6-C7-O8-H30 -79°; hydrogen bond O8-H···O3 1.88 Å, 0.009
3: C1-C2-N4-C5 171°; C2-N4-C5-C6 93°; N4-C5-C6-C7 -63°; C5-C6-C7-O8 -178°; C6-C7-O8-H30 -179°, 0.020
4: C1-C2-N4-C5 171°; C2-N4-C5-C6 94°; N4-C5-C6-C7 -81°; C5-C6-C7-O8 69°; C6-C7-O8-H30 -78°; hydrogen bond O8-H···O3 1.86 Å, 0.029
5: C1-C2-N4-C5 -179°; C2-N4-C5-C6 79°; N4-C5-C6-C7 170°; C5-C6-C7-O8 -69°; C6-C7-O8-H30 58°, 0.118

CC(=O)N[C@]1(CCO)CN1/C=C\C=C\CNc1cnoc1:

1: C1-C2-N4-C5 -180°; C2-N4-C5-C6 166°; N4-C5-C6-C7 48°; C5-C6-C7-O8 -77°; C6-C7-O8-H30 161°; hydrogen bond N4-H···O8 1.92 Å; hydrogen bond O8-H···N19 2.04 Å, 0.000
2: C1-C2-N4-C5 -174°; C2-N4-C5-C6 81°; N4-C5-C6-C7 173°; C5-C6-C7-O8 -66°; C6-C7-O8-H30 52°; hydrogen bond N16-H···O8 2.23 Å, 0.035
3: C1-C2-N4-C5 177°; C2-N4-C5-C6 69°; N4-C5-C6-C7 45°; C5-C6-C7-O8 59°; C6-C7-O8-H30 -178°, 0.142
4: C1-C2-N4-C5 -175°; C2-N4-C5-C6 -50°; N4-C5-C6-C7 -49°; C5-C6-C7-O8 -170°; C6-C7-O8-H30 -170°; hydrogen bond N16-H···O3 2.10 Å, 0.167
5: C1-C2-N4-C5 -175°; C2-N4-C5-C6 77°; N4-C5-C6-C7 -172°; C5-C6-C7-O8 70°; C6-C7-O8-H30 51°, 0.253